One bond to hydrogen stretched or pressed: calculated positions (Å) and forces (kJ/mol/Å, ±0.9); atoms in the order of the SMILES, hydrogens last

molecule	bond	relaxed length (Å)	length (Å)	force on H, away from its neighbour (kJ/mol/Å)	energy above the relaxed shape (kJ/mol)
c1cc(-c2cc(C3CC3)no2)ccn1	C1–H15	1.083	1.191	-267.2	16.1
CN(C)[C@H](C#N)C[C@@H]1CO1	C1–H12	1.089	1.305	-381.7	50.8

c1cc(-c2cc(C3CC3)no2)ccn1

atom x y z Fx Fy Fz
C1 -0.931 1.368 -3.984 -67.1 -48.9 -228.4
C2 -0.781 0.379 -3.020 -3.7 -7.0 -12.2
C3 -0.391 0.752 -1.736 1.2 4.5 1.2
C4 -0.211 -0.240 -0.683 -1.9 -1.2 -3.7
C5 0.149 -0.153 0.624 0.6 1.7 2.6
C6 0.130 -1.502 1.075 -0.2 -2.0 0.2
C7 0.433 -2.031 2.411 -0.4 1.3 0.4
C8 1.507 -1.369 3.236 1.8 -0.2 -0.4
C9 0.070 -1.213 3.623 -0.9 -1.1 1.9
N10 -0.215 -2.323 0.113 0.1 1.4 -0.8
O11 -0.434 -1.525 -1.010 0.7 0.6 1.8
C12 -0.174 2.107 -1.489 -0.8 0.1 -2.4
C13 -0.353 3.013 -2.525 0.3 -3.3 1.8
N14 -0.725 2.667 -3.761 -4.1 -11.5 -9.3
H15 -1.263 1.075 -5.090 74.2 64.0 248.6
H16 -0.961 -0.658 -3.262 0.4 1.7 0.6
H17 0.390 0.733 1.185 -0.1 -1.8 -1.4
H18 0.338 -3.103 2.489 -0.1 -0.8 0.0
H19 2.132 -2.010 3.837 -0.3 0.8 -0.5
H20 2.009 -0.520 2.797 -0.2 -0.3 0.4
H21 -0.401 -0.257 3.450 -0.2 0.1 -0.6
H22 -0.287 -1.747 4.490 0.2 0.8 -0.7
H23 0.128 2.456 -0.512 0.6 0.5 0.9
H24 -0.189 4.069 -2.356 -0.1 0.6 0.0

CN(C)[C@H](C#N)C[C@@H]1CO1

atom x y z Fx Fy Fz
C1 -2.277 -1.317 -0.594 -58.5 -56.4 309.7
N2 -0.851 -1.053 -0.725 -14.9 -0.2 25.9
C3 -0.500 -0.850 -2.123 -3.5 -0.9 -2.3
C4 -0.446 0.044 0.136 1.9 2.6 -0.2
C5 -1.053 1.339 -0.279 3.3 -8.4 4.0
N6 -1.524 2.325 -0.657 -2.9 6.1 -2.9
C7 1.073 0.193 0.235 1.0 0.3 -3.4
C8 1.446 1.132 1.343 -0.6 -1.1 2.2
C9 2.562 0.844 2.239 0.1 1.3 1.6
O10 1.213 0.626 2.663 0.1 1.4 -1.1
H11 -2.525 -2.206 -1.170 -2.8 -5.0 16.4
H12 -2.566 -1.541 0.659 81.6 65.3 -367.1
H13 -2.896 -0.485 -0.956 -3.3 -1.3 20.8
H14 -0.994 0.029 -2.560 0.2 0.5 -0.3
H15 0.577 -0.737 -2.231 -1.7 -0.1 1.3
H16 -0.802 -1.730 -2.685 -0.2 -1.4 -1.9
H17 -0.818 -0.175 1.139 -0.8 -1.2 -2.1
H18 1.482 -0.797 0.436 0.0 0.3 0.7
H19 1.487 0.559 -0.705 0.3 -0.2 0.4
H20 1.149 2.168 1.218 -0.2 0.1 -0.5
H21 3.070 1.656 2.741 -0.3 -0.8 -1.0
H22 3.139 -0.058 2.083 1.2 -1.2 -0.4